**Deprotonation enthalpies (computed, isolated molecules, 298.15 K, ±2 kJ/mol)**

c1[nH]cc2c1COCN2:

ion formed,atom,deprotonation enthalpy (kJ/mol)
c1[n-]cc2c1COCN2,N,1492
c1[nH]cc2c1COC[N-]2,N,1558

c1[nH]cc2c1OCO2:

ion formed,atom,deprotonation enthalpy (kJ/mol)
c1[n-]cc2c1OCO2,N,1485

c1[nH]nc2c1C1CCCCCC1N2:

ion formed,atom,deprotonation enthalpy (kJ/mol)
c1[n-]nc2c1C1CCCCCC1N2,N,1490
c1[nH]nc2c1C1CCCCCC1[N-]2,N,1542

c1[nH]nc2c1CCC2:

ion formed,atom,deprotonation enthalpy (kJ/mol)
c1[n-]nc2c1CCC2,N,1491